**Reaction thermochemistry, computed (isolated molecules, 298.15 K, machine-learned potential, ±0.02 eV)**

reaction	type	reaction enthalpy (eV)
OB(O)CC=C[SiH3] + Br → OB(O)CCC([SiH3])Br	addition of hydrogen bromide to the C=C bond	-0.579
OB(O)CC=C[SiH3] + O → OB(O)CC(O)C[SiH3]	addition of water to the C=C bond	-0.512
OB(O)CC=C[SiH3] + C=CC=C → OB(O)CC1CC=CCC1[SiH3]	Diels-Alder reaction with 1,3-butadiene	-1.496
OB(O)CC=C[SiH3] + Cl → OB(O)CC(Cl)C[SiH3]	addition of hydrogen chloride to the C=C bond	-0.599
OB(O)CC=C[SiH3] + Cl → OB(O)CCC([SiH3])Cl	addition of hydrogen chloride to the C=C bond	-0.472
OB(O)CC=C[SiH3] + Br → OB(O)CC(Br)C[SiH3]	addition of hydrogen bromide to the C=C bond	-0.683
OB(O)CC=C[SiH3] + ClCl → OB(O)C(Cl)C=C[SiH3] + Cl	chlorination of a saturated carbon	-1.239
OB(O)CC=C[SiH3] + [H][H] → OB(O)CCC[SiH3]	hydrogenation of the C=C bond	-1.115
OC=CCC(F)(F)F + C → CC(F)(F)F + CC=CO	exchange of groups with methane	0.060
OC=CCC(F)(F)F + O → OC(O)CCC(F)(F)F	addition of water to the C=C bond	-0.700
OC=CCC(F)(F)F + C=CC=C → OC1CC=CCC1CC(F)(F)F	Diels-Alder reaction with 1,3-butadiene	-1.656
OC=CCC(F)(F)F + Br → OCC(Br)CC(F)(F)F	addition of hydrogen bromide to the C=C bond	-0.547
OC=CCC(F)(F)F + Cl → OC(Cl)CCC(F)(F)F	addition of hydrogen chloride to the C=C bond	-0.693
OC=CCC(F)(F)F + Cl → OCC(Cl)CC(F)(F)F	addition of hydrogen chloride to the C=C bond	-0.466
OC=CCC(F)(F)F + [H][H] → OCCCC(F)(F)F	hydrogenation of the C=C bond	-1.127
OC=CCC(F)(F)F + Br → OC(Br)CCC(F)(F)F	addition of hydrogen bromide to the C=C bond	-0.747
OCC=CBr + Cl → OCCC(Cl)Br	addition of hydrogen chloride to the C=C bond	-0.644
OCC=CBr + Cl → OCC=CCl + Br	exchange of bromine for chlorine	0.048
OCC=CBr + Br → OCCC(Br)Br	addition of hydrogen bromide to the C=C bond	-0.712
OCC=CBr + C=CC=C → OCC1CC=CCC1Br	Diels-Alder reaction with 1,3-butadiene	-1.922
OCC=CBr + C → CC=CBr + CO	exchange of groups with methane	0.163
OCC=CBr + [H][H] → OCCCBr	hydrogenation of the C=C bond	-1.402
OCC=CBr + O → OCC(O)CBr	addition of water to the C=C bond	-0.678
OCC=CBr + Br → OCC(Br)CBr	addition of hydrogen bromide to the C=C bond	-0.914
OCC=CCl + Br → OCC(Br)CCl	addition of hydrogen bromide to the C=C bond	-0.861
OCC=CCl + Cl → OCC(Cl)CCl	addition of hydrogen chloride to the C=C bond	-0.769
OCC=CCl → O=CC=CCl + [H][H]	loss of hydrogen from the alcohol	0.646
OCC=CCl + BrBr → OCC(Br)C(Cl)Br	addition of bromine to the C=C bond	-1.111
OCC=CCl + O → OCCC(O)Cl	addition of water to the C=C bond	-0.745
OCC=CCl + Br → OCCC(Cl)Br	addition of hydrogen bromide to the C=C bond	-0.693
OCC=CCl + O → OCC(O)CCl	addition of water to the C=C bond	-0.631
OCC=CCl + ClCl → OC(Cl)C=CCl + Cl	chlorination of a saturated carbon	-1.409
OCCC=CC[SiH3] + C=CC=C → OCCC1CC=CCC1C[SiH3]	Diels-Alder reaction with 1,3-butadiene	-1.541
OCCC=CC[SiH3] + ClCl → OCC(Cl)C=CC[SiH3] + Cl	chlorination of a saturated carbon	-1.345
OCCC=CC[SiH3] + Br → OCCCC(Br)C[SiH3]	addition of hydrogen bromide to the C=C bond	-0.657
OCCC=CC[SiH3] + Cl → OCCC(Cl)CC[SiH3]	addition of hydrogen chloride to the C=C bond	-0.626
OCCC=CC[SiH3] + Br → OCCC(Br)CC[SiH3]	addition of hydrogen bromide to the C=C bond	-0.650
OCCC=CC[SiH3] + C → CC=CC[SiH3] + CCO	exchange of groups with methane	0.160
OCCC=CC[SiH3] + [H][H] → OCCCCC[SiH3]	hydrogenation of the C=C bond	-1.100
OCCC=CC[SiH3] + ClCl → OCCC=CC([SiH3])Cl + Cl	chlorination of a saturated carbon	-1.158
OCCC=CF + C → CCC=CF + CO	exchange of groups with methane	0.268
OCCC=CF + BrBr → OCCC(Br)C(F)Br	addition of bromine to the C=C bond	-1.186
OCCC=CF → O=CCC=CF + [H][H]	loss of hydrogen from the alcohol	0.761
OCCC=CF + Br → OCCCC(F)Br	addition of hydrogen bromide to the C=C bond	-0.742
OCCC=CF + O → OCCCC(O)F	addition of water to the C=C bond	-0.915
OCCC=CF → C=CC=CF + O	loss of water	0.235
OCCC=CF + C → CC=CF + CCO	exchange of groups with methane	0.114
OCCC=CF + Cl → OCCC(Cl)CF	addition of hydrogen chloride to the C=C bond	-0.638
SC=CCC1CC1 + C=CC=C → SC1CC=CCC1CC1CC1	Diels-Alder reaction with 1,3-butadiene	-1.721
SC=CCC1CC1 + O → OC(CS)CC1CC1	addition of water to the C=C bond	-0.479
SC=CCC1CC1 + ClCl → SC=CC(Cl)C1CC1 + Cl	chlorination of a saturated carbon	-1.312
SC=CCC1CC1 + Br → SCC(Br)CC1CC1	addition of hydrogen bromide to the C=C bond	-0.762
SC=CCC1CC1 + [H][H] → CC(C)CC=CS	opening of the three-membered ring with hydrogen	-1.658
SC=CCC1CC1 + Cl → SC(Cl)CCC1CC1	addition of hydrogen chloride to the C=C bond	-0.572
SC=CCC1CC1 + C → C=CS + CCC1CC1	exchange of groups with methane	0.215
SC=CCC1CC1 + Br → SC(Br)CCC1CC1	addition of hydrogen bromide to the C=C bond	-0.661
SCC=CCCl + O → OCC=CCS + Cl	exchange of chlorine for hydroxyl	0.259
SCC=CCCl + O → OC(CCl)CCS	addition of water to the C=C bond	-0.527
SCC=CCCl + Cl → SCC(Cl)CCCl	addition of hydrogen chloride to the C=C bond	-0.689
SCC=CCCl + BrBr → SCC(Br)C(Br)CCl	addition of bromine to the C=C bond	-1.268
SCC=CCCl + C → CC=CCCl + CS	exchange of groups with methane	0.139
SCC=CCCl + ClCl → SCC=CC(Cl)Cl + Cl	chlorination of a saturated carbon	-1.109
SCC=CCCl + C=CC=C → SCC1CC=CCC1CCl	Diels-Alder reaction with 1,3-butadiene	-1.750
SCC=CCCl + Br → SCCC(Br)CCl	addition of hydrogen bromide to the C=C bond	-0.775
[N-]=[N+]=CC=CCC(N)=O + Cl → [N-]=[N+]=CCC(Cl)CC(N)=O	addition of hydrogen chloride to the C=C bond	-0.512
[N-]=[N+]=CC=CCC(N)=O + C → CC(N)=O + CC=CC=[N+]=[N-]	exchange of groups with methane	0.120
[N-]=[N+]=CC=CCC(N)=O + Br → [N-]=[N+]=CCC(Br)CC(N)=O	addition of hydrogen bromide to the C=C bond	-0.537
[N-]=[N+]=CC=CCC(N)=O + O → [N-]=[N+]=CC(O)CCC(N)=O	addition of water to the C=C bond	-0.307
[N-]=[N+]=CC=CCC(N)=O + C=CC=C → [N-]=[N+]=CC1CC=CCC1CC(N)=O	Diels-Alder reaction with 1,3-butadiene	-1.579
[N-]=[N+]=CC=CCC(N)=O + BrBr → [N-]=[N+]=CC(Br)C(Br)CC(N)=O	addition of bromine to the C=C bond	-1.083
[N-]=[N+]=CC=CCC(N)=O + O → [N-]=[N+]=CCC(O)CC(N)=O	addition of water to the C=C bond	-0.417
[N-]=[N+]=CC=CCC(N)=O + Br → [N-]=[N+]=CC(Br)CCC(N)=O	addition of hydrogen bromide to the C=C bond	-0.626
[N-]=[N+]=CC=CCO + C=CC=C → [N-]=[N+]=CC1CC=CCC1CO	Diels-Alder reaction with 1,3-butadiene	-1.532
[N-]=[N+]=CC=CCO + O → [N-]=[N+]=CCC(O)CO	addition of water to the C=C bond	-0.334
[N-]=[N+]=CC=CCO + Cl → [N-]=[N+]=CCC(Cl)CO	addition of hydrogen chloride to the C=C bond	-0.522
[N-]=[N+]=CC=CCO + [H][H] → [N-]=[N+]=CCCCO	hydrogenation of the C=C bond	-1.048
[N-]=[N+]=CC=CCO + BrBr → [N-]=[N+]=CC(Br)C(Br)CO	addition of bromine to the C=C bond	-1.059
[N-]=[N+]=CC=CCO + Br → [N-]=[N+]=CCC(Br)CO	addition of hydrogen bromide to the C=C bond	-0.610
[N-]=[N+]=CC=CCO + Br → [N-]=[N+]=CC(Br)CCO	addition of hydrogen bromide to the C=C bond	-0.603
[N-]=[N+]=CC=CCO + O → OCC=CCO + N#N	exchange of diazo nitrogen for water	-2.238
[N-]=[N+]=NC(=O)C=CCF → O=C=NC=CCF + N#N	rearrangement of the acyl azide to the isocyanate	-2.359
[N-]=[N+]=NC(=O)C=CCF + Br → [N-]=[N+]=NC(=O)C(Br)CCF	addition of hydrogen bromide to the C=C bond	-0.587
[N-]=[N+]=NC(=O)C=CCF + Cl → [N-]=[N+]=NC(=O)C(Cl)CCF	addition of hydrogen chloride to the C=C bond	-0.472
[N-]=[N+]=NC(=O)C=CCF + O → [N-]=[N+]=NC(=O)C(O)CCF	addition of water to the C=C bond	-0.457
[N-]=[N+]=NC(=O)C=CCF + Cl → [N-]=[N+]=NC(=O)CC(Cl)CF	addition of hydrogen chloride to the C=C bond	-0.591
[N-]=[N+]=NC(=O)C=CCF + C → C=CC(=O)N=[N+]=[N-] + CCF	exchange of groups with methane	0.160
[N-]=[N+]=NC(=O)C=CCF + Br → [N-]=[N+]=NC(=O)CC(Br)CF	addition of hydrogen bromide to the C=C bond	-0.681
[N-]=[N+]=NC(=O)C=CCF + ClCl → [N-]=[N+]=NC(=O)C=CC(F)Cl + Cl	chlorination of a saturated carbon	-1.250
[N-]=[N+]=NC=CCC1CC1 + [H][H] → CC(C)CC=CN=[N+]=[N-]	opening of the three-membered ring with hydrogen	-1.657
[N-]=[N+]=NC=CCC1CC1 + O → [N-]=[N+]=NC(O)CCC1CC1	addition of water to the C=C bond	-0.535
[N-]=[N+]=NC=CCC1CC1 + ClCl → [N-]=[N+]=NC=CC(Cl)C1CC1 + Cl	chlorination of a saturated carbon	-1.328
[N-]=[N+]=NC=CCC1CC1 + ClCl → [N-]=[N+]=NC=CCC1CC1Cl + Cl	chlorination of a saturated carbon	-1.237
[N-]=[N+]=NC=CCC1CC1 + Cl → [N-]=[N+]=NCC(Cl)CC1CC1	addition of hydrogen chloride to the C=C bond	-0.561
[N-]=[N+]=NC=CCC1CC1 + Br → [N-]=[N+]=NCC(Br)CC1CC1	addition of hydrogen bromide to the C=C bond	-0.641
[N-]=[N+]=NC=CCC1CC1 + C → C=CN=[N+]=[N-] + CCC1CC1	exchange of groups with methane	0.215
[N-]=[N+]=NC=CCC1CC1 + Cl → [N-]=[N+]=NC(Cl)CCC1CC1	addition of hydrogen chloride to the C=C bond	-0.575